**Heats of reaction (calculated, isolated molecules, 298.15 K, machine-learned potential, ±3 kJ/mol)**

reaction                                                             type                                                 reaction enthalpy (kJ/mol)
CSCN=COc1ccccc1 + O[N+](=O)[O-] ⇌ CSCN=COc1ccc([N+](=O)[O-])cc1 + O  nitration of the aromatic ring with nitric acid      -128
CSCN=COc1ccccc1 + ClCl ⇌ ClCSCN=COc1ccccc1 + Cl                      chlorination of a saturated carbon                   -117
CSCN=COc1ccccc1 + OO ⇌ CS(=O)CN=COc1ccccc1 + O                       oxidation of the sulfur atom with hydrogen peroxide  -226
CSCN=COc1ccccc1 + ClCl ⇌ CSCN=COc1cccc(Cl)c1 + Cl                    chlorination of the aromatic ring                    -122